## Calculated conformers (gas phase, atoms numbered as in the SMILES, hydrogens last, ±0.4 kJ/mol)

### O=C(/C=C\[C@H](O)c1ccc([N+](=O)[O-])cc1)CO

conformer: shape | ΔE (kJ/mol)
1: O1-C2-C3-C4 19°; C3-C4-C5-O6 -73°; C4-C5-O6-H21 72°; C4-C5-C7-C8 -61°; C9-C10-N11-O12 -179°; hydrogen bond O6-H···O1 2.01 Å; hydrogen bond O17-H···O1 2.04 Å | 0.00
2: O1-C2-C3-C4 16°; C3-C4-C5-O6 -72°; C4-C5-O6-H21 72°; C4-C5-C7-C8 -66°; C9-C10-N11-O12 -1°; hydrogen bond O6-H···O1 2.00 Å; hydrogen bond O17-H···O1 2.04 Å | 0.10
3: O1-C2-C3-C4 -13°; C3-C4-C5-O6 -144°; C4-C5-O6-H21 179°; C4-C5-C7-C8 -101°; C9-C10-N11-O12 180°; hydrogen bond O17-H···O1 2.02 Å | 1.84
4: O1-C2-C3-C4 -10°; C3-C4-C5-O6 -146°; C4-C5-O6-H21 179°; C4-C5-C7-C8 78°; C9-C10-N11-O12 -179°; hydrogen bond O17-H···O1 2.02 Å | 1.86
5: O1-C2-C3-C4 -17°; C3-C4-C5-O6 -137°; C4-C5-O6-H21 69°; C4-C5-C7-C8 -82°; C9-C10-N11-O12 1°; hydrogen bond O17-H···O1 2.03 Å | 3.21

### O=C(/C=C/[C@H](O)c1ccccc1)B(O)O

1: O1-C2-C3-C4 -179°; C3-C4-C5-O6 4°; C4-C5-O6-H19 -172°; C4-C5-C7-C8 68°; O1-C2-B13-O14 -180°; hydrogen bond O15-H···O1 2.13 Å | 0.00
2: O1-C2-C3-C4 -179°; C3-C4-C5-O6 -130°; C4-C5-O6-H19 -171°; C4-C5-C7-C8 79°; O1-C2-B13-O14 1°; hydrogen bond O14-H···O1 2.14 Å | 3.40
3: O1-C2-C3-C4 0°; C3-C4-C5-O6 -123°; C4-C5-O6-H19 54°; C4-C5-C7-C8 93°; O1-C2-B13-O14 1°; hydrogen bond O14-H···O1 2.26 Å | 8.37
4: O1-C2-C3-C4 0°; C3-C4-C5-O6 -123°; C4-C5-O6-H19 51°; C4-C5-C7-C8 -92°; O1-C2-B13-O14 0° | 41.38
5: O1-C2-C3-C4 1°; C3-C4-C5-O6 -130°; C4-C5-O6-H19 -172°; C4-C5-C7-C8 80°; O1-C2-B13-O14 -177° | 42.50

### O=C(/C=C\[C@H](O)c1ccccc1)B(O)O

1: O1-C2-C3-C4 -15°; C3-C4-C5-O6 -143°; C4-C5-O6-H19 -173°; C4-C5-C7-C8 74°; O1-C2-B13-O14 -178°; hydrogen bond O15-H···O1 2.24 Å | 0.00
2: O1-C2-C3-C4 -18°; C3-C4-C5-O6 -135°; C4-C5-O6-H19 66°; C4-C5-C7-C8 -80°; O1-C2-B13-O14 2°; hydrogen bond O14-H···O1 2.25 Å | 2.42
3: O1-C2-C3-C4 -22°; C3-C4-C5-O6 -140°; C4-C5-O6-H19 -172°; C4-C5-C7-C8 78°; O1-C2-B13-O14 -3°; hydrogen bond O14-H···O1 2.22 Å | 13.76
4: O1-C2-C3-C4 -19°; C3-C4-C5-O6 -141°; C4-C5-O6-H19 -174°; C4-C5-C7-C8 78°; O1-C2-B13-O14 10° | 31.66

### O=C(/C=C\[C@H](O)c1ccccc1)CF

1: O1-C2-C3-C4 18°; C3-C4-C5-O6 -72°; C4-C5-O6-H18 71°; C4-C5-C7-C8 -70°; O1-C2-C13-F14 -178°; hydrogen bond O6-H···O1 1.97 Å | 0.00
2: O1-C2-C3-C4 -14°; C3-C4-C5-O6 -143°; C4-C5-O6-H18 -174°; C4-C5-C7-C8 -103°; O1-C2-C13-F14 -179° | 1.73
3: O1-C2-C3-C4 -11°; C3-C4-C5-O6 -146°; C4-C5-O6-H18 -175°; C4-C5-C7-C8 -105°; O1-C2-C13-F14 -179° | 1.76

### O=C(/C=C\[C@H](O)c1ccccc1)CO

1: O1-C2-C3-C4 20°; C3-C4-C5-O6 -75°; C4-C5-O6-H18 72°; C4-C5-C7-C8 109°; O1-C2-C13-O14 -1°; hydrogen bond O6-H···O1 2.05 Å; hydrogen bond O14-H···O1 2.03 Å | 0.00
2: O1-C2-C3-C4 -13°; C3-C4-C5-O6 -143°; C4-C5-O6-H18 -175°; C4-C5-C7-C8 -102°; O1-C2-C13-O14 0°; hydrogen bond O14-H···O1 2.01 Å | 0.40
3: O1-C2-C3-C4 -13°; C3-C4-C5-O6 -136°; C4-C5-O6-H18 70°; C4-C5-C7-C8 91°; O1-C2-C13-O14 1°; hydrogen bond O14-H···O1 2.01 Å | 3.57
4: O1-C2-C3-C4 -16°; C3-C4-C5-O6 -134°; C4-C5-O6-H18 68°; C4-C5-C7-C8 -84°; O1-C2-C13-O14 1°; hydrogen bond O14-H···O1 2.02 Å | 3.62

### O=C(/C=C/[C@H](O)c1ccccc1)c1ccco1

1: O1-C2-C3-C4 0°; C3-C4-C5-O6 3°; C4-C5-O6-H21 -170°; C4-C5-C7-C8 65°; O1-C2-C13-C14 0° | 0.00
2: O1-C2-C3-C4 -3°; C3-C4-C5-O6 2°; C4-C5-O6-H21 -171°; C4-C5-C7-C8 -113°; O1-C2-C13-C14 179° | 3.58
3: O1-C2-C3-C4 -1°; C3-C4-C5-O6 -123°; C4-C5-O6-H21 54°; C4-C5-C7-C8 -69°; O1-C2-C13-C14 -1° | 3.80
4: O1-C2-C3-C4 -4°; C3-C4-C5-O6 136°; C4-C5-O6-H21 179°; C4-C5-C7-C8 76°; O1-C2-C13-C14 0° | 4.01